Reaction enthalpies from bond strengths (computed, isolated molecules, 298.15 K, bond dissociation enthalpies in kJ/mol, ±2 kJ/mol)

CC(C)(C)N1CC([N+](=O)[O-])CC1=O + methane (C) → CN1CC([N+](=O)[O-])CC1=O + isobutane (CC(C)C)
Broken: N-C in CC(C)(C)N1CC([N+](=O)[O-])CC1=O 385.7, C-H in methane (C) 438.0
Formed: N-C in CN1CC([N+](=O)[O-])CC1=O 394.0, C-H in isobutane (CC(C)C) 404.9
ΔH = 823.7 - 798.9 = 24.8 kJ/mol

CC(C)(C)N1CCCC1=O + water (O) → CC(C)(C)N1CC(O)CC1=O + hydrogen ([H][H])
Broken: C-H in CC(C)(C)N1CCCC1=O 411.0, O-H in water (O) 496.4
Formed: C-O in CC(C)(C)N1CC(O)CC1=O 394.3, H-H in hydrogen ([H][H]) 435.4
ΔH = 907.4 - 829.7 = 77.7 kJ/mol